**Calculated enthalpies of isomers of C6H13N3O3 (gas phase, 298.15 K, ±0.02 eV)**

| isomer | relative enthalpy (eV) |
| --- | --- |
| COCNC(=O)[C@H](N)NC(C)=O | 0.000 |
| CC(=O)NCOC(=O)[C@H](N)CN | 0.005 |
| CC(=O)N[C@H](N)C(=O)OCCN | 0.024 |
| CN(C)[C@H](N)C(=O)OCC(N)=O | 0.451 |
| CC(C)CNC(=O)[C@H](N)[N+](=O)[O-] | 2.602 |